Tautomers, calculated (gas phase, 298.15 K, machine-learned potential, ±0.02 eV)

tautomer A,tautomer B,ΔH (A to B) (eV),ΔG (A to B) (eV),B at equilibrium (%)
CC#CCC(=O)OO,CC#CC=C(O)OO,0.830,0.808,<1
C=C(CC(C)=O)C1CC1,C=C(O)CC(C)=C1CC1,0.806,0.816,<1
C=C(CC(C)=O)C1CC1,CC(O)=CC(C)=C1CC1,0.597,0.610,<1
C=C(CC(C)=O)C1CC1,C=C(C=C(C)O)C1CC1,0.264,0.318,<1
C=C(CC(C)=O)C1CC1,C=C(O)C=C(C)C1CC1,0.423,0.438,<1
COCOc1cccc(C(N)=O)c1,COCOc1cccc(C(=N)O)c1,0.500,0.512,<1
NC(=O)c1cccnc1O,NC(=O)C1C=CC=NC1=O,1.105,1.086,<1
NC(=O)c1cccnc1O,NC(=O)c1ccc[nH]c1=O,-0.142,-0.132,>99
NC(=O)c1cccnc1O,N=C(O)c1ccc[nH]c1=O,0.387,0.413,<1
NC(=O)c1cccnc1O,N=C(O)c1cccnc1O,0.566,0.579,<1
C=CC(O)C(=O)OCc1ccccc1,C=CC(=O)C(O)OCc1ccccc1,0.505,0.508,<1
C=CC(O)C(=O)OCc1ccccc1,C=CC(O)=C(O)OCc1ccccc1,0.872,0.875,<1
NC1CC(=O)N(Cl)C1,NC1C=C(O)N(Cl)C1,0.876,0.874,<1